**Enthalpies of homolysis of C=CC(CF)OC(C)=O (computed, gas phase, 298.15 K, ±0.5 kcal/mol)**

| bond | radicals formed | enthalpy of homolysis (kcal/mol) |
| --- | --- | --- |
| C-F | [CH2]C(C=C)OC(C)=O + fluorine atom, [F] | 112.6 |
| C-H | [CH]=CC(CF)OC(C)=O + hydrogen atom, [H] | 111.6 |
| C-H | C=[C]C(CF)OC(C)=O + hydrogen atom, [H] | 109.6 |
| C-O | C=CC([O])CF + acetyl radical, C[C]=O | 101.0 |
| C-H | C=CC([CH]F)OC(C)=O + hydrogen atom, [H] | 100.3 |
| C-H | [CH2]C(=O)OC(C=C)CF + hydrogen atom, [H] | 98.6 |
| C-C | vinyl radical, [CH]=C + CC(=O)O[CH]CF | 98.3 |
| C-C | C=CC(CF)O[C]=O + methyl radical, [CH3] | 94.6 |
| C-H | C=C[C](CF)OC(C)=O + hydrogen atom, [H] | 85.6 |
| C-C | C=C[CH]OC(C)=O + [CH2]F | 75.2 |
| C-O | C=C[CH]CF + CC([O])=O | 74.3 |